**Computed acidities (isolated molecules, 298.15 K, ±0.5 kcal/mol)**

C#CCCC(=O)N=Cc1ccc(F)cc1

ion formed: atom, deprotonation enthalpy (kcal/mol)
C#CC[CH-]C(=O)N=Cc1ccc(F)cc1: C, 351.5
[C-]#CCCC(=O)N=Cc1ccc(F)cc1: C, 366.9

CC(=O)OC=CS

CC(=O)OC=C[S-]: S, 340.9
[CH2-]C(=O)OC=CS: C, 358.5